# Computed geometry (isolated molecules, Å, at the energy minimum)

## CC(=O)[C@@H](C)Cc1ccccc1, C11H14O

Rotational constants (GHz): 1.693, 0.626, 0.562

26
C11H14O
C -0.5755 -0.3001 -2.3217
C 0.6102 0.4031 -1.7248
O 0.8790 1.5560 -1.9872
C 1.4678 -0.3827 -0.7401
C 2.9265 -0.3522 -1.1803
C 1.3039 0.2386 0.6564
C -0.1241 0.2169 1.1281
C -0.9514 1.3260 0.9522
C -2.2905 1.2794 1.3267
C -2.8206 0.1211 1.8834
C -2.0031 -0.9893 2.0684
C -0.6660 -0.9391 1.6920
H -0.2430 -1.1922 -2.8549
H -1.1090 0.3629 -2.9957
H -1.2341 -0.6314 -1.5165
H 1.1065 -1.4135 -0.7064
H 3.0575 -0.8186 -2.1563
H 3.5510 -0.8823 -0.4621
H 3.2675 0.6793 -1.2486
H 1.9379 -0.3111 1.3544
H 1.6687 1.2657 0.6117
H -0.5435 2.2261 0.5108
H -2.9183 2.1478 1.1841
H -3.8602 0.0855 2.1765
H -2.4051 -1.8911 2.5087
H -0.0321 -1.8046 1.8412

## CC(C)(C)c1cc2ncncc2cn1, C11H13N3

Rotational constants (GHz): 1.805, 0.420, 0.368

27
C11H13N3
C -2.2629 0.0581 -1.5267
C -1.7353 0.6608 -0.2296
C -1.7409 2.1883 -0.3447
C -2.6434 0.2371 0.9293
C -0.3205 0.2067 0.0794
C 0.3914 -0.6564 -0.7201
C 1.7012 -1.0228 -0.3468
N 2.4333 -1.8768 -1.1154
C 3.6376 -2.1508 -0.6760
N 4.2472 -1.6903 0.4520
C 3.5366 -0.8689 1.1890
C 2.2271 -0.4843 0.8382
C 1.4121 0.3951 1.5891
N 0.1982 0.7297 1.2364
H -1.6548 0.3502 -2.3834
H -2.2978 -1.0309 -1.4806
H -3.2772 0.4166 -1.7009
H -2.7566 2.5393 -0.5306
H -1.1093 2.5174 -1.1709
H -1.3752 2.6432 0.5734
H -2.2914 0.6624 1.8667
H -3.6606 0.5848 0.7454
H -2.6658 -0.8491 1.0275
H -0.0156 -1.0691 -1.6297
H 4.2321 -2.8271 -1.2754
H 3.9953 -0.4875 2.0952
H 1.7953 0.8244 2.5092